# Computed reaction thermochemistry (isolated molecules, 298.15 K, from a machine-learned potential, ±3 kJ/mol)

reaction: heat of reaction (kJ/mol); Gibbs energy of reaction (kJ/mol); log10 K
CCC(COC)=NO + chlorine, ClCl → COCC(=NO)C(C)Cl + hydrogen chloride, Cl: -120; -117; 20.4
CCC(Cc1ccc(C#N)cc1)=NO + chlorine, ClCl → CC(Cl)C(Cc1ccc(C#N)cc1)=NO + hydrogen chloride, Cl: -124; -120; 21.0
CCC(Cc1ccc([N+](=O)[O-])cc1)=NO + chlorine, ClCl → CCC(Cc1ccc([N+](=O)[O-])c(Cl)c1)=NO + hydrogen chloride, Cl: -93; -90; 15.8
CCCC(=NO)B(O)O + chlorine, ClCl → ON=C(CCCCl)B(O)O + hydrogen chloride, Cl: -120; -115; 20.1
CN(C)CC(Cl)=NO + methane, C → CCN(C)C + ON=CCl: 32; 23; -4.1
COC(=O)C(CP(C)C)=NO + hydrogen, [H][H] → COC(=O)C(CP(C)C)NO: -56; -20; 3.6